Isomers of C15H19F3S, calculated (gas phase, 298.15 K, from a machine-learned potential, ±1.2 kJ/mol)

isomer,enthalpy above the lowest of these (kJ/mol)
CCc1c(C(F)F)ccc2c1[C@@H](F)C[C@H](C)[C@H](S)C2,0
CCc1c(C(F)F)ccc2c1[C@@H](F)C[C@@H](C)[C@H](S)C2,8
CCc1c(C(F)F)ccc2c1[C@@H](F)C[C@H](C)[C@@H](S)C2,8
CCc1c(C(F)F)ccc2c1[C@@H](F)C[C@@H](C)[C@@H](S)C2,11